## Calculated conformers of N=C(CC1CC1)OC(F)(F)F (gas phase, atoms numbered as in the SMILES, hydrogens last, from a machine-learned potential, ±0.4 kJ/mol)

conformer	shape	energy above the lowest (kJ/mol)
1	N1-C2-C3-C4 -7°; C2-C3-C4-C5 80°; N1-C2-O7-C8 -2°; C2-O7-C8-F9 -179°	0.00
2	N1-C2-C3-C4 -114°; C2-C3-C4-C5 80°; N1-C2-O7-C8 1°; C2-O7-C8-F9 180°	5.31
3	N1-C2-C3-C4 112°; C2-C3-C4-C5 -146°; N1-C2-O7-C8 -4°; C2-O7-C8-F9 -179°	5.46